Calculated geometry (isolated molecules, Å, at the energy minimum)

42
C12H21BN2O3S3
H 0.794 4.931 0.043
H 1.756 0.117 -2.807
H -3.352 -2.845 1.179
H -0.095 3.856 1.151
S -1.301 -2.917 -0.092
O 0.717 3.001 -0.549
S 3.422 -1.444 -1.468
N -1.956 -0.481 0.699
S 3.792 -0.511 1.352
O -0.900 0.541 2.678
H 0.389 -1.374 -1.584
H -0.011 -1.171 0.963
C 0.696 0.651 -0.978
C -3.053 -2.537 0.179
C 2.886 -0.464 -0.119
H 1.805 -3.108 -0.775
H -0.082 0.651 2.170
C -0.779 -1.152 0.192
H 3.187 -3.780 -1.663
H -3.946 -0.111 2.284
H 1.986 1.797 -2.292
C 0.107 4.091 0.101
C 1.272 0.980 -2.361
C -0.115 1.864 -0.529
H -3.654 -3.059 -0.562
O -3.186 0.303 2.687
C -0.209 -0.592 -1.111
C 2.623 0.479 2.093
H -0.535 1.732 0.467
C 1.782 0.345 0.039
H -0.835 4.364 -0.385
C -3.122 -1.020 0.027
H -1.029 -0.373 -1.801
N 1.641 0.847 1.316
B -2.004 0.108 2.016
H 3.375 -3.331 0.043
C 2.886 -3.074 -0.892
H 2.686 0.761 3.133
H -3.098 -0.765 -1.035
H -4.041 -0.603 0.434
H -0.953 1.995 -1.229
H 0.458 1.296 -3.015

Structure: COC[C@](C)(C[C@@H]1SCCN1B(O)O)c1ncsc1SC

50
C14H28N4O4
O -0.861 1.039 1.511
H 2.950 0.021 -0.016
C -0.463 -1.904 3.237
H -1.478 0.087 -0.998
C -0.504 -2.358 -1.667
H 1.293 0.754 -2.285
H -2.985 -2.969 0.631
C -2.130 -0.737 -0.713
H -0.076 -2.986 0.935
H 0.144 -1.528 -1.945
C 0.624 3.540 -3.355
O -0.613 3.996 1.777
N -0.853 3.473 0.703
C 0.813 -1.067 3.272
H 0.114 -3.244 -1.496
H 1.446 -1.674 -0.063
H 1.395 2.811 -3.597
C -1.351 -2.024 -0.440
H 2.363 1.640 -0.298
H 1.387 -1.292 4.173
H 2.104 -0.657 -2.069
C 2.135 0.592 -0.457
N 0.917 0.249 0.301
H -1.099 -1.668 4.089
H -1.838 -4.111 -0.072
C 1.657 -1.367 2.039
C 0.062 1.200 0.733
H -0.178 4.541 -1.622
H 0.854 4.469 -3.875
H -2.820 -0.910 -1.542
C -2.354 -3.162 -0.233
H 1.981 -2.411 2.079
H -0.337 3.175 -3.708
H -2.984 -3.266 -1.118
C -0.457 -1.959 0.821
H -1.557 -0.755 2.000
C 0.881 -1.175 0.727
H -0.201 -2.965 3.311
N -1.245 -1.717 2.020
O 0.223 2.553 -1.231
C 0.271 2.607 0.135
O -1.871 3.582 0.052
H 1.543 4.117 -1.485
H 0.551 -0.009 3.304
C 0.572 3.789 -1.870
H -2.719 -0.429 0.149
N 2.113 0.333 -1.871
H -1.153 -2.566 -2.518
H 2.563 -0.756 2.024
H 1.168 3.098 0.521

Structure: CCO[C@H](C(=O)N(CN)[C@H]1CCCN[C@H]1C(C)(C)C)[N+](=O)[O-]

50
C14H28N4O4
H 1.113 -0.879 -3.171
C -0.821 1.759 0.649
H 2.703 -4.878 -0.918
C 2.522 -2.796 -1.419
O -0.015 -4.812 -0.663
H -0.652 -2.287 -2.133
H 3.864 -3.803 -0.121
N 0.812 0.080 -3.059
H 2.186 -3.854 0.430
H 2.415 1.026 -0.380
H 1.621 0.633 -2.813
H 0.412 4.146 0.319
H -1.091 -0.366 -2.390
N 0.118 -0.199 -0.686
H -2.749 -0.282 2.721
C -2.770 0.205 0.073
H 2.760 3.385 0.463
N -0.396 2.764 1.627
O 0.630 -1.843 0.811
H 0.676 0.326 1.212
O 1.239 -2.905 -2.072
N -0.570 -3.736 -0.687
H -3.327 2.796 0.707
H -2.756 2.756 2.370
C -2.107 1.057 1.162
H -4.054 1.667 1.853
H -1.125 -0.635 2.141
C 0.386 0.853 0.303
H -2.238 -0.721 -0.127
H 2.336 2.267 1.755
H -1.105 2.323 -0.249
C -1.819 0.171 2.376
C 0.100 -2.555 -1.395
C -0.221 0.197 -2.062
C 2.827 -3.908 -0.444
O -1.673 -3.472 -0.235
C 0.292 -1.485 -0.307
H -1.417 0.747 3.212
H 1.315 2.194 -1.112
C 0.731 3.577 1.197
C -3.118 2.139 1.554
H -3.773 -0.068 0.400
H -0.162 2.301 2.499
H 2.597 -1.820 -0.935
H -0.532 1.236 -2.005
H 0.952 4.298 1.983
H -2.873 0.767 -0.858
C 1.576 1.693 -0.173
H 3.219 -2.814 -2.254
C 1.960 2.751 0.850

Structure: CCO[C@H](C(=O)N(CN)[C@H]1CCCN[C@@H]1C(C)(C)C)[N+](=O)[O-]

50
C14H28N4O4
H 0.473 3.094 -3.219
O -3.139 -2.382 -0.351
H 1.563 -3.496 -1.220
N -2.756 -2.539 0.795
C -0.725 -0.078 -2.676
H 2.327 -1.526 0.073
H 1.650 0.281 -1.893
H 2.258 2.518 -2.170
H -1.063 3.016 -1.188
H 1.154 3.578 1.697
H 0.720 3.772 -0.684
C -0.860 -1.001 0.683
O -1.682 -0.122 0.864
C 1.318 -1.940 0.071
C 1.505 2.773 1.051
O -3.453 -2.761 1.765
N 0.983 -2.670 -1.142
H 2.441 4.028 -0.425
H -0.837 -2.120 5.427
C -0.192 1.277 -2.198
C -1.351 2.024 -1.530
H 2.487 2.460 1.411
C -1.243 -2.467 0.973
O -0.843 -2.915 2.204
H 0.525 1.163 2.114
H -2.147 2.154 -2.266
H -0.865 -3.139 0.207
H -1.762 1.466 -0.694
C 1.013 0.535 0.120
H -1.992 -1.561 3.276
H -1.575 0.078 -3.341
N 0.423 -0.806 0.290
H 1.246 -2.635 0.907
C -0.764 -2.780 4.564
H 0.224 -3.236 4.559
H 2.065 0.385 0.371
C 0.535 1.595 1.111
H -0.613 2.078 -4.156
H -1.511 -3.565 4.661
H 1.069 1.594 -3.954
H 1.144 -2.101 -1.963
H -0.260 -1.193 3.192
C -0.995 -1.995 3.300
H -0.475 1.923 0.899
H -1.064 -0.713 -1.861
H 0.037 -0.618 -3.245
C 1.098 1.052 -1.338
N 2.039 2.176 -1.247
C 1.650 3.280 -0.375
C 0.218 2.060 -3.450

Structure: CCO[C@H](C(=O)N(CN)[C@@H]1CCCN[C@@H]1C(C)(C)C)[N+](=O)[O-]

36
C11H18N2O4S
C 0.151 -0.273 2.561
H -0.515 0.540 2.845
C -0.593 -1.195 1.605
C -1.909 1.471 -0.947
H 3.499 2.850 -3.226
N -1.240 2.070 -2.105
H -2.269 0.033 1.275
H -2.295 2.246 -0.286
H -0.861 2.972 -1.841
H -0.768 -0.790 -1.944
H -0.173 0.871 -3.498
N 0.413 -1.977 0.753
O 1.328 3.023 -1.771
C -0.112 1.209 -2.463
H -1.731 -3.023 1.853
C -1.527 -0.464 0.644
H 0.830 -0.407 -1.311
H 3.737 2.032 -1.672
O 1.593 -1.672 0.789
H 0.375 -3.440 3.051
C -0.160 0.001 -1.502
H 1.050 0.135 2.112
H -0.799 -3.184 4.350
C -0.319 -2.724 3.491
H 4.196 1.205 -3.187
H -2.756 0.864 -1.281
H -2.138 -1.703 2.967
O -0.054 -2.864 0.054
S 0.586 -1.243 4.043
H -0.184 1.193 0.293
C 3.495 1.888 -2.722
C 1.199 1.953 -2.314
C -0.878 0.564 -0.274
H -2.059 -1.205 0.045
O 2.210 1.266 -2.853
C -1.321 -2.223 2.466

Structure: COC(=O)[C@H]1C[C@H](C[C@]2([N+](=O)[O-])CCSC2)CN1

36
C11H18N2O4S
O 2.779 0.513 2.177
C -3.210 -0.543 -1.679
C 1.740 -0.790 -0.836
H 4.382 -1.208 3.287
H -4.066 1.565 0.751
H -2.937 -0.310 -2.708
H -3.348 -1.615 -1.577
C 0.456 -0.096 -0.370
H 1.794 -1.834 -0.539
H 4.029 -2.890 2.800
H 0.429 1.944 -1.152
O -2.273 -0.075 1.604
N 2.331 1.419 -0.415
S -4.732 0.328 -1.206
H -0.587 0.071 -2.241
C 3.657 -1.872 2.825
C -2.107 -0.038 -0.759
H 2.718 2.047 0.275
H 2.721 -1.817 3.373
H -2.091 1.922 -1.529
H -4.193 2.621 -0.666
H 0.240 -0.440 0.645
C 2.826 0.072 -0.201
H -0.738 -1.502 -1.465
C 3.002 -0.255 1.275
N -2.266 -0.750 0.587
C -2.362 1.450 -0.583
C -0.722 -0.427 -1.277
H 1.834 -0.723 -1.921
O -2.316 -1.969 0.559
H 3.793 -0.076 -0.684
C -3.848 1.654 -0.310
O 3.452 -1.503 1.454
C 0.858 1.391 -0.314
H -1.754 1.882 0.207
H 0.511 1.853 0.611

Structure: COC(=O)[C@H]1C[C@H](C[C@@]2([N+](=O)[O-])CCSC2)CN1